Relaxed molecules, calculated positions (Å). Atoms in no particular order

atom,x (Å),y (Å),z (Å)
C1,0.63,0.82,-0.99
H2,2.11,-0.29,0.13
H3,0.22,1.15,1.10
H4,2.14,1.96,-2.03
N5,-1.23,-0.87,1.46
H6,0.02,0.66,-1.89
H7,-2.80,-2.08,0.97
O8,-2.06,-0.47,-0.60
H9,2.20,-0.54,-1.62
H10,2.08,2.26,-0.29
H11,-0.95,1.89,0.01
C12,-1.29,-0.17,0.28
Cl13,-0.94,-3.51,1.01
C14,1.51,-0.40,-0.78
H15,-2.15,-2.32,2.63
H16,0.84,2.95,-1.35
C17,-0.34,1.00,0.17
H18,0.92,-1.32,-0.68
C19,-1.92,-2.11,1.59
C20,1.47,2.07,-1.18
H21,-0.45,-0.70,2.08

SMILES: CC(C)CC(=O)NCCl


atom,x (Å),y (Å),z (Å)
C1,-0.36,-2.75,-0.93
C2,0.87,0.40,0.23
H3,1.51,0.75,-0.58
H4,-0.64,-3.22,-1.86
C5,-1.21,2.93,-1.30
H6,-1.22,4.00,-1.39
H7,0.46,-1.50,1.21
C8,1.03,-1.12,0.36
H9,1.12,-1.55,-1.80
C10,-1.51,0.48,1.09
H11,-1.52,-0.60,1.24
H12,-0.89,-3.05,-0.03
H13,-1.16,0.95,2.01
F14,3.31,-1.06,-0.29
H15,-0.93,0.35,-0.96
H16,-2.85,1.74,0.49
C17,-0.60,2.33,-0.27
F18,2.66,-2.76,0.86
H19,1.22,0.88,1.15
O20,-2.85,0.83,0.81
C21,2.48,-1.45,0.69
C22,0.61,-1.84,-0.89
F23,2.88,-0.85,1.81
H24,-0.12,2.93,0.49
H25,-1.70,2.35,-2.07
C26,-0.57,0.84,-0.06

SMILES: C=C[C@H](CO)C[C@@H](C=C)C(F)(F)F